Condensation of the acid with methylamine with CN by substituent, calculated (gas phase, 298.15 K, machine-learned potential, ±0.6 kcal/mol)

| substituent | molecule | product | reaction enthalpy (kcal/mol) |
| --- | --- | --- | --- |
| cyano | CC(C)NC(C#N)C(=O)O | CNC(=O)C(C#N)NC(C)C + O | -9.6 |
| difluoromethyl | CC(C)NC(C(=O)O)C(F)F | CNC(=O)C(NC(C)C)C(F)F + O | -9.5 |
| propargyl | C#CCC(NC(C)C)C(=O)O | C#CCC(NC(C)C)C(=O)NC + O | -9.1 |
| H | CC(C)NCC(=O)O | CNC(=O)CNC(C)C + O | -8.2 |
| aminomethyl | CC(C)NC(CN)C(=O)O | CNC(=O)C(CN)NC(C)C + O | -7.7 |
| silyl | CC(C)NC([SiH3])C(=O)O | CNC(=O)C([SiH3])NC(C)C + O | -7.7 |